Calculated vibrations (isolated molecules, harmonic)

**COC(=O)[C@]1([N+](=O)[O-])Cc2cnn(C(C)=O)c2CO1, C10H11N3O6**

Vibrational wavenumbers, cm⁻¹: 33, 46, 60, 76, 86, 91, 116, 125, 147, 162, 189, 217, 244, 267, 273, 289, 319, 346, 367, 407, 421, 460, 508, 560, 575, 606, 632, 648, 663, 700, 754, 758, 783, 836, 852, 888, 900, 961, 979, 1021, 1028, 1044, 1065, 1068, 1124, 1173, 1185, 1186, 1216, 1222, 1242, 1252, 1259, 1304, 1331, 1361, 1380, 1391, 1410, 1438, 1440, 1471, 1478, 1482, 1486, 1497, 1498, 1506, 1533, 1625, 1654, 1792, 1815, 3071, 3072, 3080, 3095, 3133, 3144, 3147, 3158, 3184, 3193, 3248
Zero-point energy: 139.9 kcal/mol
Entropy at 298.15 K (vibrations below 60 cm^-1 counted as 60): 565.2 J/(mol K)
Rotational constants (GHz): 0.926, 0.226, 0.215

**CP(C)/C(=N/O)c1cccnn1, C7H10N3OP**

Vibrational wavenumbers, cm⁻¹: 27, 59, 104, 139, 184, 191, 222, 235, 252, 268, 301, 322, 372, 416, 441, 464, 546, 636, 653, 691, 727, 761, 767, 830, 839, 886, 909, 938, 967, 974, 996, 1016, 1044, 1072, 1118, 1174, 1198, 1290, 1310, 1328, 1365, 1414, 1460, 1467, 1469, 1470, 1487, 1598, 1617, 1648, 3032, 3038, 3115, 3125, 3140, 3162, 3194, 3211, 3253, 3836
Zero-point energy: 105.5 kcal/mol
Entropy at 298.15 K (vibrations below 60 cm^-1 counted as 60): 458.9 J/(mol K)
Rotational constants (GHz): 1.374, 0.608, 0.457

**CP(C)/C(=N\O)c1cccnn1, C7H10N3OP**

Vibrational wavenumbers, cm⁻¹: 35, 53, 97, 132, 166, 193, 226, 233, 253, 288, 297, 349, 376, 379, 428, 502, 594, 616, 646, 690, 714, 721, 766, 829, 849, 888, 922, 943, 962, 979, 1012, 1019, 1047, 1070, 1112, 1175, 1204, 1301, 1316, 1333, 1382, 1413, 1462, 1472, 1474, 1474, 1490, 1594, 1622, 1629, 3034, 3038, 3113, 3117, 3166, 3169, 3192, 3208, 3223, 3835
Zero-point energy: 105.5 kcal/mol
Entropy at 298.15 K (vibrations below 60 cm^-1 counted as 60): 459.6 J/(mol K)
Rotational constants (GHz): 1.477, 0.579, 0.466

**COc1ccc(C2=C[C@H]([S@@](C)=O)C2)cc1, C12H14O2S**

Vibrational wavenumbers, cm⁻¹: 33, 40, 49, 82, 112, 124, 168, 207, 217, 240, 260, 282, 322, 344, 376, 403, 420, 465, 472, 501, 540, 626, 649, 680, 708, 740, 812, 822, 834, 851, 909, 938, 947, 950, 956, 968, 979, 1024, 1028, 1066, 1086, 1106, 1116, 1127, 1181, 1183, 1193, 1211, 1215, 1229, 1270, 1290, 1315, 1328, 1339, 1349, 1454, 1455, 1473, 1476, 1480, 1507, 1517, 1549, 1620, 1650, 1670, 3024, 3041, 3056, 3064, 3094, 3115, 3146, 3157, 3161, 3181, 3182, 3199, 3208, 3223
Zero-point energy: 146.4 kcal/mol
Entropy at 298.15 K (vibrations below 60 cm^-1 counted as 60): 511.5 J/(mol K)
Rotational constants (GHz): 2.052, 0.185, 0.175

**O=S(=O)(Nc1ccc(Cl)cc1)c1ccns1, C9H7ClN2O2S2**

Vibrational wavenumbers, cm⁻¹: 20, 31, 38, 83, 108, 143, 159, 240, 274, 299, 312, 332, 383, 409, 421, 458, 502, 519, 569, 575, 609, 635, 645, 695, 706, 731, 779, 826, 836, 839, 847, 864, 917, 932, 959, 984, 1034, 1039, 1093, 1122, 1124, 1194, 1204, 1250, 1258, 1292, 1309, 1319, 1378, 1428, 1439, 1470, 1531, 1535, 1631, 1646, 3181, 3211, 3213, 3217, 3228, 3242, 3561
Zero-point energy: 97.0 kcal/mol
Entropy at 298.15 K (vibrations below 60 cm^-1 counted as 60): 500.6 J/(mol K)
Rotational constants (GHz): 0.696, 0.247, 0.208

**C=CNc1cc(/N=N/c2nnno2)c(NN)[nH]1, C7H9N9O**

Vibrational wavenumbers, cm⁻¹: 39, 43, 55, 70, 89, 102, 136, 168, 191, 209, 238, 290, 310, 336, 355, 401, 416, 437, 477, 505, 538, 620, 640, 670, 681, 687, 706, 722, 736, 764, 778, 798, 851, 854, 922, 955, 977, 999, 1000, 1016, 1041, 1110, 1124, 1171, 1195, 1217, 1270, 1313, 1329, 1330, 1366, 1392, 1396, 1410, 1426, 1467, 1501, 1528, 1601, 1654, 1669, 1706, 1730, 3159, 3194, 3264, 3276, 3423, 3491, 3562, 3576, 3656
Zero-point energy: 119.1 kcal/mol
Entropy at 298.15 K (vibrations below 60 cm^-1 counted as 60): 529.4 J/(mol K)
Rotational constants (GHz): 0.960, 0.207, 0.171